Conformers (calculated, gas phase, atoms numbered as in the SMILES, hydrogens last, machine-learned potential, ±0.004 eV):

**NS(=O)(=O)c1nn[nH]c1NC(=O)[C@@H]1NN[C@@H]2CCCC[C@@H]21**

{"conformer": "1", "shape": "H22-N1-S2-O3 -178°; N1-S2-C5-N6 -56°; N8-C9-N10-C11 -3°; C9-N10-C11-O12 2°; N10-C11-C13-N14 -154°; hydrogen bond N8-H···O12 2.10 Å; hydrogen bond N10-H···O3 2.07 Å", "energy_above_the_lowest_ev": 0.000}
{"conformer": "2", "shape": "H22-N1-S2-O3 -134°; N1-S2-C5-N6 62°; N8-C9-N10-C11 -2°; C9-N10-C11-O12 2°; N10-C11-C13-N14 -158°; N15 on C16 axial; C13 on C21 equatorial; hydrogen bond N8-H···O12 2.09 Å; hydrogen bond N10-H···O4 2.06 Å", "energy_above_the_lowest_ev": 0.028}
{"conformer": "3", "shape": "H22-N1-S2-O3 -1°; N1-S2-C5-N6 62°; N8-C9-N10-C11 -2°; C9-N10-C11-O12 3°; N10-C11-C13-N14 -155°; hydrogen bond N8-H···O12 2.10 Å; hydrogen bond N10-H···O4 2.05 Å", "energy_above_the_lowest_ev": 0.069}
{"conformer": "4", "shape": "H22-N1-S2-O3 -2°; N1-S2-C5-N6 62°; N8-C9-N10-C11 -4°; C9-N10-C11-O12 2°; N10-C11-C13-N14 -141°; hydrogen bond N8-H···O12 2.09 Å; hydrogen bond N10-H···O4 2.05 Å", "energy_above_the_lowest_ev": 0.074}
{"conformer": "5", "shape": "H22-N1-S2-O3 129°; N1-S2-C5-N6 -61°; N8-C9-N10-C11 3°; C9-N10-C11-O12 -1°; N10-C11-C13-N14 36°; hydrogen bond N8-H···O12 2.05 Å; hydrogen bond N10-H···O4 2.21 Å", "energy_above_the_lowest_ev": 0.078}

**NS(=O)(=O)c1nn[nH]c1NC(=O)[C@@H]1NN[C@@H]2CCCC[C@H]21**

{"conformer": "1", "shape": "H22-N1-S2-O3 129°; N1-S2-C5-N6 62°; N8-C9-N10-C11 4°; C9-N10-C11-O12 -3°; N10-C11-C13-N14 13°; N15 on C16 equatorial; C13 on C21 equatorial; hydrogen bond N8-H···O12 2.09 Å; hydrogen bond N10-H···O3 2.15 Å", "energy_above_the_lowest_ev": 0.000}
{"conformer": "2", "shape": "H22-N1-S2-O3 -1°; N1-S2-C5-N6 62°; N8-C9-N10-C11 2°; C9-N10-C11-O12 -2°; N10-C11-C13-N14 0°; N15 on C16 equatorial; C13 on C21 equatorial; hydrogen bond N8-H···O12 2.07 Å; hydrogen bond N10-H···O4 2.17 Å", "energy_above_the_lowest_ev": 0.192}
{"conformer": "3", "shape": "H22-N1-S2-O3 178°; N1-S2-C5-N6 54°; N8-C9-N10-C11 -4°; C9-N10-C11-O12 4°; N10-C11-C13-N14 -169°; N15 on C16 equatorial; C13 on C21 equatorial; hydrogen bond N8-H···O12 2.11 Å; hydrogen bond N10-H···O3 2.08 Å", "energy_above_the_lowest_ev": 0.249}
{"conformer": "4", "shape": "H22-N1-S2-O3 -133°; N1-S2-C5-N6 -61°; N8-C9-N10-C11 2°; C9-N10-C11-O12 -1°; N10-C11-C13-N14 7°; hydrogen bond N8-H···O12 2.08 Å; hydrogen bond N10-H···O3 2.17 Å", "energy_above_the_lowest_ev": 0.253}

**NS(=O)(=O)c1nn[nH]c1NC(=O)[C@@H]1NN[C@H]2CCCC[C@@H]21**

{"conformer": "1", "shape": "H22-N1-S2-O3 -178°; N1-S2-C5-N6 -52°; N8-C9-N10-C11 5°; C9-N10-C11-O12 -4°; N10-C11-C13-N14 5°; N15 on C16 equatorial; C13 on C21 equatorial; hydrogen bond N8-H···O12 2.11 Å; hydrogen bond N10-H···O3 2.21 Å", "energy_above_the_lowest_ev": 0.000}
{"conformer": "2", "shape": "H22-N1-S2-O3 137°; N1-S2-C5-N6 -64°; N8-C9-N10-C11 -6°; C9-N10-C11-O12 6°; N10-C11-C13-N14 -159°; N15 on C16 equatorial; C13 on C21 equatorial; hydrogen bond N8-H···O12 2.10 Å; hydrogen bond N10-H···O4 2.04 Å; hydrogen bond N14-H···O12 2.24 Å", "energy_above_the_lowest_ev": 0.099}
{"conformer": "3", "shape": "H22-N1-S2-O3 132°; N1-S2-C5-N6 60°; N8-C9-N10-C11 -6°; C9-N10-C11-O12 5°; N10-C11-C13-N14 -159°; N15 on C16 equatorial; C13 on C21 equatorial; hydrogen bond N8-H···O12 2.10 Å; hydrogen bond N10-H···O3 2.05 Å; hydrogen bond N14-H···O12 2.24 Å", "energy_above_the_lowest_ev": 0.111}
{"conformer": "4", "shape": "H22-N1-S2-O3 179°; N1-S2-C5-N6 53°; N8-C9-N10-C11 2°; C9-N10-C11-O12 -2°; N10-C11-C13-N14 19°; N15 on C16 equatorial; C13 on C21 equatorial; hydrogen bond N8-H···O12 2.07 Å; hydrogen bond N10-H···O3 2.22 Å", "energy_above_the_lowest_ev": 0.126}

**NS(=O)(=O)c1nn[nH]c1NC(=O)[C@@H]1NN[C@H]2CCCC[C@H]21**

{"conformer": "1", "shape": "H22-N1-S2-O3 -3°; N1-S2-C5-N6 62°; N8-C9-N10-C11 -4°; C9-N10-C11-O12 2°; N10-C11-C13-N14 -171°; N15 on C16 axial; C13 on C21 equatorial; hydrogen bond N8-H···O12 2.11 Å; hydrogen bond N10-H···O3 2.05 Å; hydrogen bond N14-H···O12 2.18 Å", "energy_above_the_lowest_ev": 0.000}
{"conformer": "2", "shape": "H22-N1-S2-O3 -1°; N1-S2-C5-N6 61°; N8-C9-N10-C11 2°; C9-N10-C11-O12 -2°; N10-C11-C13-N14 13°; N15 on C16 axial; C13 on C21 equatorial; hydrogen bond N8-H···O12 2.07 Å; hydrogen bond N10-H···O4 2.17 Å", "energy_above_the_lowest_ev": 0.073}
{"conformer": "3", "shape": "H22-N1-S2-O3 -1°; N1-S2-C5-N6 63°; N8-C9-N10-C11 4°; C9-N10-C11-O12 -2°; N10-C11-C13-N14 24°; N15 on C16 axial; C13 on C21 equatorial; hydrogen bond N8-H···O12 2.07 Å; hydrogen bond N10-H···O3 2.07 Å", "energy_above_the_lowest_ev": 0.093}
{"conformer": "4", "shape": "H22-N1-S2-O3 -135°; N1-S2-C5-N6 62°; N8-C9-N10-C11 1°; C9-N10-C11-O12 -1°; N10-C11-C13-N14 -60°; N15 on C16 axial; C13 on C21 equatorial; hydrogen bond N8-H···O12 2.09 Å; hydrogen bond N10-H···O4 2.07 Å", "energy_above_the_lowest_ev": 0.112}
{"conformer": "5", "shape": "H22-N1-S2-O3 131°; N1-S2-C5-N6 61°; N8-C9-N10-C11 -5°; C9-N10-C11-O12 3°; N10-C11-C13-N14 -152°; hydrogen bond N8-H···O12 2.10 Å; hydrogen bond N10-H···O3 2.06 Å", "energy_above_the_lowest_ev": 0.145}

**NS(=O)(=O)c1nn[nH]n1**

{"conformer": "1", "shape": "H10-N1-S2-O3 46°; N1-S2-C5-N6 1°", "energy_above_the_lowest_ev": 0.000}
{"conformer": "2", "shape": "H10-N1-S2-O3 180°; N1-S2-C5-N6 173°", "energy_above_the_lowest_ev": 0.051}
{"conformer": "3", "shape": "H10-N1-S2-O3 -3°; N1-S2-C5-N6 0°", "energy_above_the_lowest_ev": 0.070}
{"conformer": "4", "shape": "H10-N1-S2-O3 136°; N1-S2-C5-N6 168°", "energy_above_the_lowest_ev": 0.087}

**NS(=O)(=O)c1nnc(C(=O)OCB(O)O)o1**

{"conformer": "1", "shape": "H17-N1-S2-O3 180°; N1-S2-C5-N6 -2°; N7-C8-C9-O10 171°; C8-C9-O11-C12 174°; C9-O11-C12-B13 73°; hydrogen bond O15-H···O10 1.95 Å", "energy_above_the_lowest_ev": 0.000}
{"conformer": "2", "shape": "H17-N1-S2-O3 45°; N1-S2-C5-N6 -1°; N7-C8-C9-O10 175°; C8-C9-O11-C12 -178°; C9-O11-C12-B13 59°", "energy_above_the_lowest_ev": 0.054}
{"conformer": "3", "shape": "H17-N1-S2-O3 45°; N1-S2-C5-N6 0°; N7-C8-C9-O10 6°; C8-C9-O11-C12 180°; C9-O11-C12-B13 85°", "energy_above_the_lowest_ev": 0.058}
{"conformer": "4", "shape": "H17-N1-S2-O3 180°; N1-S2-C5-N6 -2°; N7-C8-C9-O10 -3°; C8-C9-O11-C12 -178°; C9-O11-C12-B13 60°", "energy_above_the_lowest_ev": 0.135}
{"conformer": "5", "shape": "H17-N1-S2-O3 -41°; N1-S2-C5-N6 110°; N7-C8-C9-O10 -180°; C8-C9-O11-C12 -180°; C9-O11-C12-B13 60°", "energy_above_the_lowest_ev": 0.215}